Conformers of CC[C@H](C)c1cc(OC)cc2c1[C@@H]([Si](C)(C)C)CC[C@H]2C(C)=O (computed, gas phase, atoms numbered as in the SMILES, hydrogens last, machine-learned potential, ±0.4 kJ/mol)

conformer: shape | ΔE (kJ/mol)
- 1: C1-C2-C3-C4 -68°; C2-C3-C5-C6 42°; C6-C7-O8-C9 -178°; C12-C13-Si14-C15 -90°; C19-C20-C21-C22 -86° | 0.0
- 2: C1-C2-C3-C4 -180°; C2-C3-C5-C6 39°; C6-C7-O8-C9 -2°; C12-C13-Si14-C15 20°; C19-C20-C21-C22 -120° | 0.7
- 3: C1-C2-C3-C4 -175°; C2-C3-C5-C6 29°; C6-C7-O8-C9 -179°; C12-C13-Si14-C15 -77°; C19-C20-C21-C22 -56° | 1.4
- 4: C1-C2-C3-C4 -70°; C2-C3-C5-C6 41°; C6-C7-O8-C9 -180°; C12-C13-Si14-C15 124°; C19-C20-C21-C22 178° | 4.6